# Reaction enthalpies from bond strengths (computed, gas phase, 298.15 K, bond dissociation enthalpies in kJ/mol, from a machine-learned potential, ±2 kJ/mol)

C=CC=CC(=O)S(C)=O + C (methane) → CS(C)=O (dimethyl sulfoxide) + C=CC=CC=O: ΔH 20.4 kJ/mol
  broken: S-C in C=CC=CC(=O)S(C)=O 187.6, C-H in C (methane) 438.0
  formed: S-C in CS(C)=O (dimethyl sulfoxide) 227.0, C-H in C=CC=CC=O 378.2

C=CC=CC(=O)c1ccc(C)cc1 + CCl (chloromethane) → CC (ethane) + C=CC=CC(=O)c1ccc(Cl)cc1: ΔH 1.8 kJ/mol
  broken: C-C in C=CC=CC(=O)c1ccc(C)cc1 434.4, C-Cl in CCl (chloromethane) 349.7
  formed: C-C in CC (ethane) 376.5, C-Cl in C=CC=CC(=O)c1ccc(Cl)cc1 405.8